Calculated isomers (isolated molecules, 298.15 K):

**C12H22N2S (±0.7 kcal/mol)**

isomer: relative enthalpy (kcal/mol)
- N[C@H]1CC[C@H]2N[C@H]2[C@H]1CSC1CCCC1: 18.6
- C1CN[C@H]2CC[C@H]3CNCC[C@H]3S[C@H]2C1: 0.0
- CS[C@H]1[C@H]2CCNC[C@H]2[C@@H]2CCCN[C@@H]21: 2.8
- C1CCC[C@]23CSCN[C@H]2NC[C@@H]3CC1: 7.7
- C1C[C@H]2CCNC[C@@]23CCS[C@H]3CCN1: 8.1

**C14H23NO5 (±0.9 kcal/mol)**

- COC(=O)[C@H]1O[C@@H]1[C@@](C)(N)C1(C(=O)O)CCCCCC1: 15.6
- COC(=O)[C@]1(C(C)=O)CC[C@H](NC[C@@H]2OCC[C@@H]2O)C1: 12.8
- O=C(O)[C@H]1CC[C@H](OCC2CCCCC2)[C@@H]([N+](=O)[O-])C1: 44.5
- COC(=O)CC(=O)[C@]12CCCC[C@@]1(O)C[C@@H](CCO)N2: 0.0

**C11H20N2S (±0.2 kcal/mol)**

- CN(C)[C@H]1CCS[C@@H]2CN[C@H]3CC[C@]231: 48.9
- CN(C)[C@H]1CCS[C@H]2CN[C@H]3CC[C@]321: 0.0
- CN(C)[C@H]1CCS[C@H]2CN[C@@H]3CC[C@]321: 52.0
- CN(C)[C@H]1CCS[C@H]2CN[C@@H]3CC[C@@]321: 0.1